# Enthalpies of homolysis of COC(=O)CC(N)=O, calculated (gas phase, 298.15 K, ±1.9 kJ/mol)

bond	radicals formed	enthalpy of homolysis (kJ/mol)
C-C	[CH2]C(=O)OC + N[C]=O	352
C-O	[CH3] (methyl radical) + NC(=O)CC([O])=O	377
C-C	CO[C]=O + [CH2]C(N)=O	381
C-H	COC(=O)[CH]C(N)=O + [H] (hydrogen atom)	389
C-H	[CH2]OC(=O)CC(N)=O + [H] (hydrogen atom)	419
C-O	C[O] (methoxy radical) + NC(=O)C[C]=O	425
C-N	COC(=O)C[C]=O + [NH2] (amino radical)	426
N-H	COC(=O)CC([NH])=O + [H] (hydrogen atom)	480